## Heats of reaction, computed (gas phase, 298.15 K, from a machine-learned potential, ±0.8 kcal/mol)

reaction: ΔH (kcal/mol); Gibbs energy of reaction (kcal/mol)
- COC12CCCC1(S(C)(=O)=O)CCN2 + ClCl → COC12CCCC1(S(C)(=O)=O)C(Cl)CN2 + Cl: -29.0; -27.8
- COC12CCCC1SCS2 + OO → COC12CCCC1S(=O)CS2 + O: -52.8; -51.2
- COC12CCCCC(CN)C1C2 + C → CN + COC12CCCCC(C)C1C2: 7.0; 5.0
- COC12CCNC1(N(C)c1cccc3ccccc13)CCCS2 + ClCl → COC12CC(Cl)NC1(N(C)c1cccc3ccccc13)CCCS2 + Cl: -35.3; -34.3
- COC1C(C)C1(B(O)O)N(C)c1ccc2ccccc2c1 + ClCl → COC1(Cl)C(C)C1(B(O)O)N(C)c1ccc2ccccc2c1 + Cl: -28.6; -27.6